Conformers of Cc1ccc([C@H]2C=C[C@H](C(F)F)C=C2)cc1 (computed, gas phase, atoms numbered as in the SMILES, hydrogens last, ±0.1 kcal/mol)

{"conformer": "1", "shape": "C4-C5-C6-C7 118°; C8-C9-C10-F11 176°", "energy_above_the_lowest_kcal_per_mol": 0.00}
{"conformer": "2", "shape": "C4-C5-C6-C7 -62°; C8-C9-C10-F11 -57°", "energy_above_the_lowest_kcal_per_mol": 1.28}